**Calculated bond strengths (gas phase, 298.15 K, some bonds left out, machine-learned potential, ±2 kJ/mol)**

C=CCNC=CC(F)F

{"bond": "C-N", "radicals_formed": "allyl radical ([CH2]C=C) + [NH]C=CC(F)F", "bond_dissociation_enthalpy_kj_per_mol": 251}
{"bond": "C-H", "radicals_formed": "C=C[CH]NC=CC(F)F + hydrogen atom ([H])", "bond_dissociation_enthalpy_kj_per_mol": 332}
{"bond": "N-H", "radicals_formed": "C=CC[N]C=CC(F)F + hydrogen atom ([H])", "bond_dissociation_enthalpy_kj_per_mol": 374}
{"bond": "C-C", "radicals_formed": "vinyl radical ([CH]=C) + [CH2]NC=CC(F)F", "bond_dissociation_enthalpy_kj_per_mol": 386}
{"bond": "C-H", "radicals_formed": "C=CCNC=C[C](F)F + hydrogen atom ([H])", "bond_dissociation_enthalpy_kj_per_mol": 386}
{"bond": "C-N", "radicals_formed": "C=CC[NH] + [CH]=CC(F)F", "bond_dissociation_enthalpy_kj_per_mol": 432}
{"bond": "C-F", "radicals_formed": "C=CCNC=C[CH]F + fluorine atom ([F])", "bond_dissociation_enthalpy_kj_per_mol": 441}
{"bond": "C-H", "radicals_formed": "C=CCN[C]=CC(F)F + hydrogen atom ([H])", "bond_dissociation_enthalpy_kj_per_mol": 450}
{"bond": "C-C", "radicals_formed": "[CH]=CNCC=C + F[CH]F", "bond_dissociation_enthalpy_kj_per_mol": 454}
{"bond": "C-H", "radicals_formed": "C=[C]CNC=CC(F)F + hydrogen atom ([H])", "bond_dissociation_enthalpy_kj_per_mol": 456}
{"bond": "C-H", "radicals_formed": "[CH]=CCNC=CC(F)F + hydrogen atom ([H])", "bond_dissociation_enthalpy_kj_per_mol": 469}
{"bond": "C-H", "radicals_formed": "C=CCNC=[C]C(F)F + hydrogen atom ([H])", "bond_dissociation_enthalpy_kj_per_mol": 477}

c1ccc(N2CC2c2ccncc2)cc1

{"bond": "C-N", "radicals_formed": "phenyl radical ([c]1ccccc1) + c1cc(C2C[N]2)ccn1", "bond_dissociation_enthalpy_kj_per_mol": 404}
{"bond": "C-H", "radicals_formed": "c1ccc(N2C[C]2c2ccncc2)cc1 + hydrogen atom ([H])", "bond_dissociation_enthalpy_kj_per_mol": 409}
{"bond": "C-H", "radicals_formed": "[CH]1C(c2ccncc2)N1c1ccccc1 + hydrogen atom ([H])", "bond_dissociation_enthalpy_kj_per_mol": 439}
{"bond": "C-H", "radicals_formed": "[c]1cc(C2CN2c2ccccc2)ccn1 + hydrogen atom ([H])", "bond_dissociation_enthalpy_kj_per_mol": 449}
{"bond": "C-C", "radicals_formed": "[CH]1CN1c1ccccc1 + [c]1ccncc1", "bond_dissociation_enthalpy_kj_per_mol": 461}
{"bond": "C-H", "radicals_formed": "[c]1cccc(N2CC2c2ccncc2)c1 + hydrogen atom ([H])", "bond_dissociation_enthalpy_kj_per_mol": 471}
{"bond": "C-H", "radicals_formed": "[c]1ccc(N2CC2c2ccncc2)cc1 + hydrogen atom ([H])", "bond_dissociation_enthalpy_kj_per_mol": 475}
{"bond": "C-H", "radicals_formed": "[c]1ccccc1N1CC1c1ccncc1 + hydrogen atom ([H])", "bond_dissociation_enthalpy_kj_per_mol": 475}
{"bond": "C-H", "radicals_formed": "[c]1cnccc1C1CN1c1ccccc1 + hydrogen atom ([H])", "bond_dissociation_enthalpy_kj_per_mol": 479}

CC(=O)NCS(=O)(=O)NC[N+](=O)[O-]

{"bond": "C-N", "radicals_formed": "[CH2]NS(=O)(=O)CNC(C)=O + O=[N+][O-]", "bond_dissociation_enthalpy_kj_per_mol": 240}
{"bond": "C-S", "radicals_formed": "[CH2]NC(C)=O + O=[N+]([O-])CN[S](=O)=O", "bond_dissociation_enthalpy_kj_per_mol": 296}
{"bond": "N-S", "radicals_formed": "CC(=O)NC[S](=O)=O + [NH]C[N+](=O)[O-]", "bond_dissociation_enthalpy_kj_per_mol": 311}
{"bond": "C-H", "radicals_formed": "CC(=O)NCS(=O)(=O)N[CH][N+](=O)[O-] + hydrogen atom ([H])", "bond_dissociation_enthalpy_kj_per_mol": 380}
{"bond": "C-N", "radicals_formed": "CC(=O)NCS([NH])(=O)=O + [CH2][N+](=O)[O-]", "bond_dissociation_enthalpy_kj_per_mol": 382}
{"bond": "C-C", "radicals_formed": "methyl radical ([CH3]) + O=[C]NCS(=O)(=O)NC[N+](=O)[O-]", "bond_dissociation_enthalpy_kj_per_mol": 388}
{"bond": "C-H", "radicals_formed": "CC(=O)N[CH]S(=O)(=O)NC[N+](=O)[O-] + hydrogen atom ([H])", "bond_dissociation_enthalpy_kj_per_mol": 402}
{"bond": "C-H", "radicals_formed": "[CH2]C(=O)NCS(=O)(=O)NC[N+](=O)[O-] + hydrogen atom ([H])", "bond_dissociation_enthalpy_kj_per_mol": 413}
{"bond": "C-N", "radicals_formed": "CC([NH])=O + [CH2]S(=O)(=O)NC[N+](=O)[O-]", "bond_dissociation_enthalpy_kj_per_mol": 416}
{"bond": "C-N", "radicals_formed": "acetyl radical (C[C]=O) + [NH]CS(=O)(=O)NC[N+](=O)[O-]", "bond_dissociation_enthalpy_kj_per_mol": 417}
{"bond": "N-H", "radicals_formed": "CC(=O)NCS(=O)(=O)[N]C[N+](=O)[O-] + hydrogen atom ([H])", "bond_dissociation_enthalpy_kj_per_mol": 462}

CC(C)COCBr

{"bond": "C-Br", "radicals_formed": "[CH2]OCC(C)C + bromine atom ([Br])", "bond_dissociation_enthalpy_kj_per_mol": 291}
{"bond": "C-O", "radicals_formed": "[CH2]C(C)C + [O]CBr", "bond_dissociation_enthalpy_kj_per_mol": 365}
{"bond": "C-O", "radicals_formed": "CC(C)C[O] + [CH2]Br", "bond_dissociation_enthalpy_kj_per_mol": 365}
{"bond": "C-C", "radicals_formed": "isopropyl radical (C[CH]C) + [CH2]OCBr", "bond_dissociation_enthalpy_kj_per_mol": 367}
{"bond": "C-C", "radicals_formed": "methyl radical ([CH3]) + C[CH]COCBr", "bond_dissociation_enthalpy_kj_per_mol": 375}
{"bond": "C-H", "radicals_formed": "CC(C)CO[CH]Br + hydrogen atom ([H])", "bond_dissociation_enthalpy_kj_per_mol": 405}
{"bond": "C-H", "radicals_formed": "CC(C)[CH]OCBr + hydrogen atom ([H])", "bond_dissociation_enthalpy_kj_per_mol": 407}
{"bond": "C-H", "radicals_formed": "C[C](C)COCBr + hydrogen atom ([H])", "bond_dissociation_enthalpy_kj_per_mol": 409}
{"bond": "C-H", "radicals_formed": "[CH2]C(C)COCBr + hydrogen atom ([H])", "bond_dissociation_enthalpy_kj_per_mol": 428}

C=CC(OC#N)S(C)(=O)=O

{"bond": "C-O", "radicals_formed": "C=C[CH]S(C)(=O)=O + N#C[O]", "bond_dissociation_enthalpy_kj_per_mol": 196}
{"bond": "C-S", "radicals_formed": "C=C[CH]OC#N + C[S](=O)=O", "bond_dissociation_enthalpy_kj_per_mol": 214}
{"bond": "C-S", "radicals_formed": "C=CC(OC#N)[S](=O)=O + methyl radical ([CH3])", "bond_dissociation_enthalpy_kj_per_mol": 303}
{"bond": "C-H", "radicals_formed": "C=C[C](OC#N)S(C)(=O)=O + hydrogen atom ([H])", "bond_dissociation_enthalpy_kj_per_mol": 364}
{"bond": "C-C", "radicals_formed": "vinyl radical ([CH]=C) + CS(=O)(=O)[CH]OC#N", "bond_dissociation_enthalpy_kj_per_mol": 432}
{"bond": "C-H", "radicals_formed": "[CH2]S(=O)(=O)C(C=C)OC#N + hydrogen atom ([H])", "bond_dissociation_enthalpy_kj_per_mol": 438}
{"bond": "C-H", "radicals_formed": "C=[C]C(OC#N)S(C)(=O)=O + hydrogen atom ([H])", "bond_dissociation_enthalpy_kj_per_mol": 464}
{"bond": "C-H", "radicals_formed": "[CH]=CC(OC#N)S(C)(=O)=O + hydrogen atom ([H])", "bond_dissociation_enthalpy_kj_per_mol": 470}

NNC(Cl)(OC1(CCO)CCCCCSC1)c1nccc(N)n1

{"bond": "C-N", "radicals_formed": "[NH]N + Nc1ccnc([C](Cl)OC2(CCO)CCCCCSC2)n1", "bond_dissociation_enthalpy_kj_per_mol": 260}
{"bond": "C-Cl", "radicals_formed": "NN[C](OC1(CCO)CCCCCSC1)c1nccc(N)n1 + chlorine atom ([Cl])", "bond_dissociation_enthalpy_kj_per_mol": 267}
{"bond": "N-N", "radicals_formed": "amino radical ([NH2]) + [NH]C(Cl)(OC1(CCO)CCCCCSC1)c1nccc(N)n1", "bond_dissociation_enthalpy_kj_per_mol": 283}
{"bond": "C-O", "radicals_formed": "NN[C](Cl)c1nccc(N)n1 + [O]C1(CCO)CCCCCSC1", "bond_dissociation_enthalpy_kj_per_mol": 308}
{"bond": "N-H", "radicals_formed": "N[N]C(Cl)(OC1(CCO)CCCCCSC1)c1nccc(N)n1 + hydrogen atom ([H])", "bond_dissociation_enthalpy_kj_per_mol": 362}
{"bond": "N-H", "radicals_formed": "[NH]NC(Cl)(OC1(CCO)CCCCCSC1)c1nccc(N)n1 + hydrogen atom ([H])", "bond_dissociation_enthalpy_kj_per_mol": 366}
{"bond": "C-C", "radicals_formed": "NNC(Cl)(O[C]1CCCCCSC1)c1nccc(N)n1 + [CH2]CO", "bond_dissociation_enthalpy_kj_per_mol": 370}
{"bond": "C-C", "radicals_formed": "[CH2]C1(OC(Cl)(NN)c2nccc(N)n2)CCCCCSC1 + [CH2]O", "bond_dissociation_enthalpy_kj_per_mol": 383}
{"bond": "C-H", "radicals_formed": "NNC(Cl)(OC1(C[CH]O)CCCCCSC1)c1nccc(N)n1 + hydrogen atom ([H])", "bond_dissociation_enthalpy_kj_per_mol": 385}
{"bond": "C-H", "radicals_formed": "NNC(Cl)(OC1(CCO)[CH]SCCCCC1)c1nccc(N)n1 + hydrogen atom ([H])", "bond_dissociation_enthalpy_kj_per_mol": 391}
{"bond": "C-H", "radicals_formed": "NNC(Cl)(OC1(CCO)CCCC[CH]SC1)c1nccc(N)n1 + hydrogen atom ([H])", "bond_dissociation_enthalpy_kj_per_mol": 392}
{"bond": "C-H", "radicals_formed": "NNC(Cl)(OC1(CCO)CCC[CH]CSC1)c1nccc(N)n1 + hydrogen atom ([H])", "bond_dissociation_enthalpy_kj_per_mol": 397}
{"bond": "C-H", "radicals_formed": "NNC(Cl)(OC1(CCO)CC[CH]CCSC1)c1nccc(N)n1 + hydrogen atom ([H])", "bond_dissociation_enthalpy_kj_per_mol": 397}
{"bond": "C-H", "radicals_formed": "NNC(Cl)(OC1(CCO)C[CH]CCCSC1)c1nccc(N)n1 + hydrogen atom ([H])", "bond_dissociation_enthalpy_kj_per_mol": 403}
{"bond": "C-C", "radicals_formed": "NN[C](Cl)OC1(CCO)CCCCCSC1 + Nc1ccn[c]n1", "bond_dissociation_enthalpy_kj_per_mol": 403}
{"bond": "C-H", "radicals_formed": "NNC(Cl)(OC1(CCO)[CH]CCCCSC1)c1nccc(N)n1 + hydrogen atom ([H])", "bond_dissociation_enthalpy_kj_per_mol": 412}
{"bond": "C-H", "radicals_formed": "NNC(Cl)(OC1([CH]CO)CCCCCSC1)c1nccc(N)n1 + hydrogen atom ([H])", "bond_dissociation_enthalpy_kj_per_mol": 414}
{"bond": "C-O", "radicals_formed": "[CH2]CC1(OC(Cl)(NN)c2nccc(N)n2)CCCCCSC1 + hydroxyl radical ([OH])", "bond_dissociation_enthalpy_kj_per_mol": 414}
{"bond": "N-H", "radicals_formed": "[NH]c1ccnc(C(Cl)(NN)OC2(CCO)CCCCCSC2)n1 + hydrogen atom ([H])", "bond_dissociation_enthalpy_kj_per_mol": 431}
{"bond": "C-H", "radicals_formed": "NNC(Cl)(OC1(CCO)CCCCCSC1)c1n[c]cc(N)n1 + hydrogen atom ([H])", "bond_dissociation_enthalpy_kj_per_mol": 453}
{"bond": "C-N", "radicals_formed": "NNC(Cl)(OC1(CCO)CCCCCSC1)c1n[c]ccn1 + amino radical ([NH2])", "bond_dissociation_enthalpy_kj_per_mol": 465}
{"bond": "O-H", "radicals_formed": "NNC(Cl)(OC1(CC[O])CCCCCSC1)c1nccc(N)n1 + hydrogen atom ([H])", "bond_dissociation_enthalpy_kj_per_mol": 467}
{"bond": "C-H", "radicals_formed": "NNC(Cl)(OC1(CCO)CCCCCSC1)c1nc[c]c(N)n1 + hydrogen atom ([H])", "bond_dissociation_enthalpy_kj_per_mol": 480}

O=C=CC=Cc1ccc([N+](=O)[O-])cc1

{"bond": "C-N", "radicals_formed": "O=C=CC=Cc1cc[c]cc1 + O=[N+][O-]", "bond_dissociation_enthalpy_kj_per_mol": 312}
{"bond": "C-H", "radicals_formed": "O=C=[C]C=Cc1ccc([N+](=O)[O-])cc1 + hydrogen atom ([H])", "bond_dissociation_enthalpy_kj_per_mol": 395}
{"bond": "C-H", "radicals_formed": "O=C=CC=[C]c1ccc([N+](=O)[O-])cc1 + hydrogen atom ([H])", "bond_dissociation_enthalpy_kj_per_mol": 440}
{"bond": "C-H", "radicals_formed": "O=C=C[C]=Cc1ccc([N+](=O)[O-])cc1 + hydrogen atom ([H])", "bond_dissociation_enthalpy_kj_per_mol": 443}
{"bond": "C-C", "radicals_formed": "[CH]=C=O + [CH]=Cc1ccc([N+](=O)[O-])cc1", "bond_dissociation_enthalpy_kj_per_mol": 452}
{"bond": "C-H", "radicals_formed": "O=C=CC=Cc1[c]cc([N+](=O)[O-])cc1 + hydrogen atom ([H])", "bond_dissociation_enthalpy_kj_per_mol": 471}
{"bond": "C-H", "radicals_formed": "O=C=CC=Cc1c[c]c([N+](=O)[O-])cc1 + hydrogen atom ([H])", "bond_dissociation_enthalpy_kj_per_mol": 483}
{"bond": "C-C", "radicals_formed": "[CH]=CC=C=O + O=[N+]([O-])c1cc[c]cc1", "bond_dissociation_enthalpy_kj_per_mol": 499}

O=C(CS)NO

{"bond": "C-S", "radicals_formed": "[CH2]C(=O)NO + sulfanyl radical ([SH])", "bond_dissociation_enthalpy_kj_per_mol": 294}
{"bond": "N-O", "radicals_formed": "[NH]C(=O)CS + hydroxyl radical ([OH])", "bond_dissociation_enthalpy_kj_per_mol": 299}
{"bond": "C-N", "radicals_formed": "O=[C]CS + [NH]O", "bond_dissociation_enthalpy_kj_per_mol": 330}
{"bond": "O-H", "radicals_formed": "[O]NC(=O)CS + hydrogen atom ([H])", "bond_dissociation_enthalpy_kj_per_mol": 332}
{"bond": "N-H", "radicals_formed": "O=C(CS)[N]O + hydrogen atom ([H])", "bond_dissociation_enthalpy_kj_per_mol": 362}
{"bond": "S-H", "radicals_formed": "O=C(C[S])NO + hydrogen atom ([H])", "bond_dissociation_enthalpy_kj_per_mol": 365}
{"bond": "C-H", "radicals_formed": "O=C([CH]S)NO + hydrogen atom ([H])", "bond_dissociation_enthalpy_kj_per_mol": 375}